Calculated acidities of CN=C(Cc1ccc(N)cc1)OC (gas phase, 298.15 K, machine-learned potential, ±2 kJ/mol)

ion formed: atom, deprotonation enthalpy (kJ/mol)
- CN=C(Cc1ccc([NH-])cc1)OC: N, 1523.2